## Deprotonation enthalpies, calculated (isolated molecules, 298.15 K, ±2 kJ/mol)

### COC(=O)CNC(=O)CS(C)(=O)=O

ion formed                      atom  deprotonation enthalpy (kJ/mol)
COC(=O)CNC(=O)[CH-]S(C)(=O)=O   C     1438.1
COC(=O)C[N-]C(=O)CS(C)(=O)=O    N     1440.0
COC(=O)[CH-]NC(=O)CS(C)(=O)=O   C     1474.3
[CH2-]S(=O)(=O)CC(=O)NCC(=O)OC  C     1501.7

### COCC(=O)NCC#N

ion formed         atom  deprotonation enthalpy (kJ/mol)
COCC(=O)[N-]CC#N   N     1438.1
COCC(=O)N[CH-]C#N  C     1505.4
CO[CH-]C(=O)NCC#N  C     1531.8

### COCC(=O)NCC(C)(C)C

ion formed              atom  deprotonation enthalpy (kJ/mol)
COCC(=O)[N-]CC(C)(C)C   N     1496.5
CO[CH-]C(=O)NCC(C)(C)C  C     1576.8

### COCC(=O)NCC(C)=O

ion formed             atom  deprotonation enthalpy (kJ/mol)
COCC(=O)[N-]CC(C)=O    N     1467.9
COCC(=O)N[CH-]C(C)=O   C     1475.8
[CH2-]C(=O)CNC(=O)COC  C     1488.7
CO[CH-]C(=O)NCC(C)=O   C     1547.8

### COCC(=O)NCC=O

ion formed         atom  deprotonation enthalpy (kJ/mol)
COCC(=O)N[CH-]C=O  C     1464.9
COCC(=O)[N-]CC=O   N     1468.0
CO[CH-]C(=O)NCC=O  C     1549.4

### COCC(=O)NCCc1ccccc1

ion formed               atom  deprotonation enthalpy (kJ/mol)
COCC(=O)[N-]CCc1ccccc1   N     1490.2
CO[CH-]C(=O)NCCc1ccccc1  C     1559.7

### COCC(=O)NCS

ion formed       atom  deprotonation enthalpy (kJ/mol)
COCC(=O)NC[S-]   S     1437.3
COCC(=O)[N-]CS   N     1467.3
CO[CH-]C(=O)NCS  C     1547.0

### COCC(=O)NCSC

ion formed        atom  deprotonation enthalpy (kJ/mol)
COCC(=O)[N-]CSC   N     1476.7
CO[CH-]C(=O)NCSC  C     1551.6